Electron affinities of radicals (computed, gas phase, 298.15 K, machine-learned potential, ±0.5 kcal/mol)

radical: anion, electron affinity (kcal/mol)
- CON(OC(C)=O)C([O])=O: CON(OC(C)=O)C(=O)[O-], 96.8
- COC(=O)[CH]C(O)CO: COC(=O)[CH-]C(O)CO, 50.9
- COC(=O)CC([O])CO: COC(=O)CC([O-])CO, 63.8
- COC(=O)CC(O)C[O]: COC(=O)CC(O)C[O-], 58.0